Conformers (calculated, isolated molecules, atoms numbered as in the SMILES, hydrogens last, from a machine-learned potential, ±0.4 kJ/mol):

CC(=O)N[C@H](N)C(=O)NCc1ccccc1

conformer: shape | ΔE (kJ/mol)
1: C1-C2-N4-C5 -174°; C2-N4-C5-N6 -68°; N4-C5-N6-H22 -51°; N4-C5-C7-O8 -21°; C5-C7-N9-C10 -178° | 0.0
2: C1-C2-N4-C5 173°; C2-N4-C5-N6 -156°; N4-C5-N6-H22 121°; N4-C5-C7-O8 113°; C5-C7-N9-C10 171°; hydrogen bond N6-H···O8 2.09 Å; hydrogen bond N9-H···O3 1.91 Å | 2.8
3: C1-C2-N4-C5 -174°; C2-N4-C5-N6 -69°; N4-C5-N6-H22 67°; N4-C5-C7-O8 -22°; C5-C7-N9-C10 179° | 3.6
4: C1-C2-N4-C5 171°; C2-N4-C5-N6 -155°; N4-C5-N6-H22 116°; N4-C5-C7-O8 119°; C5-C7-N9-C10 180°; hydrogen bond N6-H···O8 2.08 Å; hydrogen bond N9-H···O3 1.93 Å | 5.4
5: C1-C2-N4-C5 169°; C2-N4-C5-N6 65°; N4-C5-N6-H22 -50°; N4-C5-C7-O8 -35°; C5-C7-N9-C10 176°; hydrogen bond N6-H···O3 2.19 Å | 14.4

CC(=O)NCNC(=O)[C@H](N)B(O)O

1: C1-C2-N4-C5 171°; C2-N4-C5-N6 -76°; N4-C5-N6-C7 -68°; C5-N6-C7-O8 -5°; N6-C7-C9-N10 1°; hydrogen bond N10-H···O13 2.29 Å; hydrogen bond O12-H···O8 1.90 Å | 0.0
2: C1-C2-N4-C5 -16°; C2-N4-C5-N6 -77°; N4-C5-N6-C7 -69°; C5-N6-C7-O8 -4°; N6-C7-C9-N10 1°; hydrogen bond N6-H···N10 2.15 Å; hydrogen bond N10-H···O13 2.28 Å; hydrogen bond O12-H···O8 1.92 Å | 17.0
3: C1-C2-N4-C5 170°; C2-N4-C5-N6 -66°; N4-C5-N6-C7 -73°; C5-N6-C7-O8 -8°; N6-C7-C9-N10 -122°; hydrogen bond O13-H···O8 2.00 Å | 43.0
4: C1-C2-N4-C5 170°; C2-N4-C5-N6 -71°; N4-C5-N6-C7 -68°; C5-N6-C7-O8 -9°; N6-C7-C9-N10 175° | 43.7
5: C1-C2-N4-C5 -29°; C2-N4-C5-N6 -71°; N4-C5-N6-C7 -57°; C5-N6-C7-O8 -32°; N6-C7-C9-N10 36°; hydrogen bond O12-H···O3 2.18 Å | 52.9

CC(=O)NCNC(=O)[C@H](N)C#N

1: C1-C2-N4-C5 175°; C2-N4-C5-N6 -70°; N4-C5-N6-C7 -67°; C5-N6-C7-O8 -7°; N6-C7-C9-N10 -20° | 0.0
2: C1-C2-N4-C5 174°; C2-N4-C5-N6 -69°; N4-C5-N6-C7 -70°; C5-N6-C7-O8 -7°; N6-C7-C9-N10 -22° | 0.0
3: C1-C2-N4-C5 -175°; C2-N4-C5-N6 71°; N4-C5-N6-C7 71°; C5-N6-C7-O8 6°; N6-C7-C9-N10 -12° | 1.0
4: C1-C2-N4-C5 169°; C2-N4-C5-N6 -69°; N4-C5-N6-C7 -70°; C5-N6-C7-O8 -10°; N6-C7-C9-N10 17° | 3.8
5: C1-C2-N4-C5 172°; C2-N4-C5-N6 -70°; N4-C5-N6-C7 -70°; C5-N6-C7-O8 -10°; N6-C7-C9-N10 16° | 4.0

CC(=O)NCNC(=O)[C@H](N)C(C)=O

1: C1-C2-N4-C5 -175°; C2-N4-C5-N6 78°; N4-C5-N6-C7 67°; C5-N6-C7-O8 3°; N6-C7-C9-N10 10°; hydrogen bond N10-H···O13 2.09 Å | 0.0
2: C1-C2-N4-C5 169°; C2-N4-C5-N6 -74°; N4-C5-N6-C7 -69°; C5-N6-C7-O8 -4°; N6-C7-C9-N10 -4°; hydrogen bond N10-H···O13 2.15 Å | 1.0
3: C1-C2-N4-C5 174°; C2-N4-C5-N6 -78°; N4-C5-N6-C7 -71°; C5-N6-C7-O8 -4°; N6-C7-C9-N10 -4°; hydrogen bond N10-H···O13 2.15 Å | 1.1
4: C1-C2-N4-C5 173°; C2-N4-C5-N6 -66°; N4-C5-N6-C7 -75°; C5-N6-C7-O8 -11°; N6-C7-C9-N10 16° | 12.4

CC(=O)NCNC(=O)[C@H](N)[C@H]1CO1

1: C1-C2-N4-C5 -173°; C2-N4-C5-N6 79°; N4-C5-N6-C7 68°; C5-N6-C7-O8 3°; N6-C7-C9-N10 166°; hydrogen bond N6-H···O13 2.08 Å; hydrogen bond N10-H···O8 2.13 Å | 0.0
2: C1-C2-N4-C5 -172°; C2-N4-C5-N6 76°; N4-C5-N6-C7 68°; C5-N6-C7-O8 4°; N6-C7-C9-N10 167°; hydrogen bond N6-H···O13 2.08 Å; hydrogen bond N10-H···O8 2.13 Å | 0.0
3: C1-C2-N4-C5 173°; C2-N4-C5-N6 -72°; N4-C5-N6-C7 -68°; C5-N6-C7-O8 -4°; N6-C7-C9-N10 -21° | 0.4
4: C1-C2-N4-C5 166°; C2-N4-C5-N6 -60°; N4-C5-N6-C7 -69°; C5-N6-C7-O8 -18°; N6-C7-C9-N10 13° | 4.6
5: C1-C2-N4-C5 175°; C2-N4-C5-N6 -68°; N4-C5-N6-C7 -88°; C5-N6-C7-O8 165°; N6-C7-C9-N10 -147°; hydrogen bond N4-H···O13 2.07 Å | 12.2